Calculated effects of one substituent (gas phase, 298.15 K, from a machine-learned potential, ±0.02 eV)

**Bond dissociation enthalpy**

substituent	molecule	product	bond dissociation enthalpy (eV)
chloro	NC(=O)C(O)C(=O)OCCl	NC(=O)C(O)[C]=O + [O]CCl	4.176
bromo	NC(=O)C(O)C(=O)OCBr	NC(=O)C(O)[C]=O + [O]CBr	4.176
methoxy	COCOC(=O)C(O)C(N)=O	COC[O] + NC(=O)C(O)[C]=O	4.256
hydroxy	NC(=O)C(O)C(=O)OCO	NC(=O)C(O)[C]=O + [O]CO	4.288
methylthio	CSCOC(=O)C(O)C(N)=O	CSC[O] + NC(=O)C(O)[C]=O	4.290
trifluoromethyl	NC(=O)C(O)C(=O)OCC(F)(F)F	NC(=O)C(O)[C]=O + [O]CC(F)(F)F	4.300
mercapto	NC(=O)C(O)C(=O)OCS	NC(=O)C(O)[C]=O + [O]CS	4.312
cyano	N#CCOC(=O)C(O)C(N)=O	N#CC[O] + NC(=O)C(O)[C]=O	4.340
amino	NCOC(=O)C(O)C(N)=O	NC[O] + NC(=O)C(O)[C]=O	4.350
cyclopropyl	NC(=O)C(O)C(=O)OCC1CC1	NC(=O)C(O)[C]=O + [O]CC1CC1	4.360
H	COC(=O)C(O)C(N)=O	C[O] + NC(=O)C(O)[C]=O	4.369
methyl	CCOC(=O)C(O)C(N)=O	CC[O] + NC(=O)C(O)[C]=O	4.369
formyl	NC(=O)C(O)C(=O)OCC=O	NC(=O)C(O)[C]=O + [O]CC=O	4.372
acetyl	CC(=O)COC(=O)C(O)C(N)=O	CC(=O)C[O] + NC(=O)C(O)[C]=O	4.373
phenyl	NC(=O)C(O)C(=O)OCc1ccccc1	NC(=O)C(O)[C]=O + [O]Cc1ccccc1	4.380
dimethylamino	CN(C)COC(=O)C(O)C(N)=O	CN(C)C[O] + NC(=O)C(O)[C]=O	4.382
benzyl	NC(=O)C(O)C(=O)OCCc1ccccc1	NC(=O)C(O)[C]=O + [O]CCc1ccccc1	4.403
aminomethyl	NCCOC(=O)C(O)C(N)=O	NCC[O] + NC(=O)C(O)[C]=O	4.430
carboxy	NC(=O)C(O)C(=O)OCC(=O)O	NC(=O)C(O)[C]=O + [O]CC(=O)O	4.452
hydroxymethyl	NC(=O)C(O)C(=O)OCCO	NC(=O)C(O)[C]=O + [O]CCO	4.479

substituent	molecule	product	bond dissociation enthalpy (eV)
tert-butyl	CC(C)(C)c1ccnc(C(=O)O)c1	CC(C)(C)c1[c]cnc(C(=O)O)c1 + [H]	4.900
isopropyl	CC(C)c1ccnc(C(=O)O)c1	CC(C)c1[c]cnc(C(=O)O)c1 + [H]	4.927
vinyl	C=Cc1ccnc(C(=O)O)c1	C=Cc1[c]cnc(C(=O)O)c1 + [H]	4.933
phenyl	O=C(O)c1cc(-c2ccccc2)ccn1	O=C(O)c1cc(-c2ccccc2)[c]cn1 + [H]	4.938
ethyl	CCc1ccnc(C(=O)O)c1	CCc1[c]cnc(C(=O)O)c1 + [H]	4.945
methyl	Cc1ccnc(C(=O)O)c1	Cc1[c]cnc(C(=O)O)c1 + [H]	4.946
H	O=C(O)c1ccccn1	O=C(O)c1cc[c]cn1 + [H]	4.951
benzyl	O=C(O)c1cc(Cc2ccccc2)ccn1	O=C(O)c1cc(Cc2ccccc2)[c]cn1 + [H]	4.959
aminomethyl	NCc1ccnc(C(=O)O)c1	NCc1[c]cnc(C(=O)O)c1 + [H]	4.966
acetamido	CC(=O)Nc1ccnc(C(=O)O)c1	CC(=O)Nc1[c]cnc(C(=O)O)c1 + [H]	4.967
methoxy	COc1ccnc(C(=O)O)c1	COc1[c]cnc(C(=O)O)c1 + [H]	4.987
hydroxymethyl	O=C(O)c1cc(CO)ccn1	O=C(O)c1cc(CO)[c]cn1 + [H]	5.004
ethynyl	C#Cc1ccnc(C(=O)O)c1	C#Cc1[c]cnc(C(=O)O)c1 + [H]	5.007
hydroxy	O=C(O)c1cc(O)ccn1	O=C(O)c1cc(O)[c]cn1 + [H]	5.014
formyl	O=Cc1ccnc(C(=O)O)c1	O=Cc1[c]cnc(C(=O)O)c1 + [H]	5.016
carboxy	O=C(O)c1ccnc(C(=O)O)c1	O=C(O)c1[c]cnc(C(=O)O)c1 + [H]	5.026
chloro	O=C(O)c1cc(Cl)ccn1	O=C(O)c1cc(Cl)[c]cn1 + [H]	5.030
cyano	N#Cc1ccnc(C(=O)O)c1	N#Cc1[c]cnc(C(=O)O)c1 + [H]	5.034
methylsulfonyl	CS(=O)(=O)c1ccnc(C(=O)O)c1	CS(=O)(=O)c1[c]cnc(C(=O)O)c1 + [H]	5.035
fluoro	O=C(O)c1cc(F)ccn1	O=C(O)c1cc(F)[c]cn1 + [H]	5.067

**Hydration of the carbonyl group with O**

substituent	molecule	product	reaction enthalpy (eV)
cyano	CCC(=O)c1cccc(C#N)c1	CCC(O)(O)c1cccc(C#N)c1	-0.173
nitro	CCC(=O)c1cccc([N+](=O)[O-])c1	CCC(O)(O)c1cccc([N+](=O)[O-])c1	-0.164
methylsulfonyl	CCC(=O)c1cccc(S(C)(=O)=O)c1	CCC(O)(O)c1cccc(S(C)(=O)=O)c1	-0.161
bromo	CCC(=O)c1cccc(Br)c1	CCC(O)(O)c1cccc(Br)c1	-0.159
acetoxy	CCC(=O)c1cccc(OC(C)=O)c1	CCC(O)(O)c1cccc(OC(C)=O)c1	-0.159
chloro	CCC(=O)c1cccc(Cl)c1	CCC(O)(O)c1cccc(Cl)c1	-0.157
fluoro	CCC(=O)c1cccc(F)c1	CCC(O)(O)c1cccc(F)c1	-0.155
carboxy	CCC(=O)c1cccc(C(=O)O)c1	CCC(O)(O)c1cccc(C(=O)O)c1	-0.138
mercapto	CCC(=O)c1cccc(S)c1	CCC(O)(O)c1cccc(S)c1	-0.138
H	CCC(=O)c1ccccc1	CCC(O)(O)c1ccccc1	-0.138
ethyl	CCC(=O)c1cccc(CC)c1	CCc1cccc(C(O)(O)CC)c1	-0.134
carbamoyl	CCC(=O)c1cccc(C(N)=O)c1	CCC(O)(O)c1cccc(C(N)=O)c1	-0.134
methylthio	CCC(=O)c1cccc(SC)c1	CCC(O)(O)c1cccc(SC)c1	-0.134
methoxycarbonyl	CCC(=O)c1cccc(C(=O)OC)c1	CCC(O)(O)c1cccc(C(=O)OC)c1	-0.133
methyl	CCC(=O)c1cccc(C)c1	CCC(O)(O)c1cccc(C)c1	-0.132
hydroxy	CCC(=O)c1cccc(O)c1	CCC(O)(O)c1cccc(O)c1	-0.129
isopropyl	CCC(=O)c1cccc(C(C)C)c1	CCC(O)(O)c1cccc(C(C)C)c1	-0.129
dimethylamino	CCC(=O)c1cccc(N(C)C)c1	CCC(O)(O)c1cccc(N(C)C)c1	-0.120
methoxy	CCC(=O)c1cccc(OC)c1	CCC(O)(O)c1cccc(OC)c1	-0.103
cyclopropyl	CCC(=O)c1cccc(C2CC2)c1	CCC(O)(O)c1cccc(C2CC2)c1	-0.098